# Electron affinities of radicals, calculated (isolated molecules, 298.15 K, ±2 kJ/mol)

radical	anion	electron affinity (kJ/mol)
CN(C)c1ccc([NH])s1	CN(C)c1ccc([NH-])s1	110
CN(C)c1ccc([O])s1	CN(C)c1ccc([O-])s1	153
CCc1ccc([O])s1	CCc1ccc([O-])s1	186
[CH2]S(=O)c1ccc(N(C)C)s1	[CH2-]S(=O)c1ccc(N(C)C)s1	192
[CH2]C(=O)Nc1ccc(CC)s1	[CH2-]C(=O)Nc1ccc(CC)s1	195
CCc1ccc([N]C(C)=O)s1	CCc1ccc([N-]C(C)=O)s1	233